Reaction enthalpies from bond strengths, calculated (gas phase, 298.15 K, bond dissociation enthalpies in kcal/mol, ±0.6 kcal/mol):

CC(=O)COC(=O)NCC(F)(F)F + methane (C) -> CC(=O)NCC(F)(F)F + CC(=O)CO; broken C-O in CC(=O)COC(=O)NCC(F)(F)F 99.9, C-H in methane (C) 104.7; formed C-C in CC(=O)NCC(F)(F)F 89.7, O-H in CC(=O)CO 107.8; ΔH 204.6 - 197.5 = 7.1 kcal/mol

CC(=O)COC(=O)NCC(N)=O + hydrogen peroxide (OO) -> NC(=O)CNC(=O)OCC(=O)O + methanol (CO); broken C-C in CC(=O)COC(=O)NCC(N)=O 87.5, O-O in hydrogen peroxide (OO) 50.1; formed C-O in NC(=O)CNC(=O)OCC(=O)O 109.8, C-O in methanol (CO) 91.8; ΔH 137.6 - 201.6 = -64.0 kcal/mol